Calculated deprotonation enthalpies of O=C(S)Cc1ccncc1 (isolated molecules, 298.15 K, from a machine-learned potential, ±0.5 kcal/mol)

ion formed: atom, deprotonation enthalpy (kcal/mol)
- O=C([S-])Cc1ccncc1: S, 328.0
- O=C(S)[CH-]c1ccncc1: C, 334.4